# Bond dissociation enthalpies, computed (isolated molecules, 298.15 K, ±1.9 kJ/mol)

## NC(=O)CC(=S)C(=O)O

bond: radicals formed, bond dissociation enthalpy (kJ/mol)
- C-C: N[C]=O + [CH2]C(=S)C(=O)O, 285.9
- C-C: [CH2]C(N)=O + O=C(O)[C]=S, 342.2
- C-C: NC(=O)C[C]=S + O=[C]O, 350.3
- C-H: NC(=O)[CH]C(=S)C(=O)O + [H] (hydrogen atom), 358.1
- C-O: NC(=O)CC(=S)[C]=O + [OH] (hydroxyl radical), 371.5
- C-N: [NH2] (amino radical) + O=[C]CC(=S)C(=O)O, 418.9
- O-H: NC(=O)CC(=S)C([O])=O + [H] (hydrogen atom), 444.7
- N-H: [NH]C(=O)CC(=S)C(=O)O + [H] (hydrogen atom), 479.4

## NC(=O)CC=S

- C-C: N[C]=O + [CH2]C=S, 278.9
- C-H: NC(=O)[CH]C=S + [H] (hydrogen atom), 331.0
- C-C: [CH2]C(N)=O + [CH]=S, 338.1
- C-H: NC(=O)C[C]=S + [H] (hydrogen atom), 381.2
- C-N: [NH2] (amino radical) + O=[C]CC=S, 414.1
- N-H: [NH]C(=O)CC=S + [H] (hydrogen atom), 472.6